# Addition of hydrogen cyanide to the carbonyl group with C#N by substituent, computed (gas phase, 298.15 K, from a machine-learned potential, ±0.04 eV)

substituent	molecule	product	reaction enthalpy (eV)
4-methoxyphenyl	COc1ccc(CC(=O)CCCO)cc1	COc1ccc(CC(O)(C#N)CCCO)cc1	-0.585
4-(trifluoromethyl)phenyl	O=C(CCCO)Cc1ccc(C(F)(F)F)cc1	N#CC(O)(CCCO)Cc1ccc(C(F)(F)F)cc1	-0.576
acetoxy	CC(=O)OCC(=O)CCCO	CC(=O)OCC(O)(C#N)CCCO	-0.538
cyclobutyl	O=C(CCCO)CC1CCC1	N#CC(O)(CCCO)CC1CCC1	-0.485
H	CC(=O)CCCO	CC(O)(C#N)CCCO	-0.445
isopropenyl	C=C(C)CC(=O)CCCO	C=C(C)CC(O)(C#N)CCCO	-0.445
methylsulfonyl	CS(=O)(=O)CC(=O)CCCO	CS(=O)(=O)CC(O)(C#N)CCCO	-0.433
4-methylphenyl	Cc1ccc(CC(=O)CCCO)cc1	Cc1ccc(CC(O)(C#N)CCCO)cc1	-0.410